Calculated conformers (isolated molecules, atoms numbered as in the SMILES, hydrogens last, ±0.004 eV)

NC[C@@H]1CC[C@H]([SiH3])C1

| conformer | shape | ΔE (eV) |
| --- | --- | --- |
| 1 | H9-N1-C2-C3 175°; N1-C2-C3-C4 -178° | 0.000 |
| 2 | H9-N1-C2-C3 65°; N1-C2-C3-C4 -65° | 0.002 |
| 3 | H9-N1-C2-C3 -59°; N1-C2-C3-C4 -179° | 0.009 |
| 4 | H9-N1-C2-C3 -59°; N1-C2-C3-C4 -63° | 0.011 |
| 5 | H9-N1-C2-C3 59°; N1-C2-C3-C4 61° | 0.041 |

NC[C@@H]1CC[C@H](c2ccccc2)C1

| conformer | shape | ΔE (eV) |
| --- | --- | --- |
| 1 | H14-N1-C2-C3 176°; N1-C2-C3-C4 -178°; C5-C6-C7-C8 128° | 0.000 |
| 2 | H14-N1-C2-C3 -178°; N1-C2-C3-C4 -65°; C5-C6-C7-C8 123° | 0.002 |
| 3 | H14-N1-C2-C3 -58°; N1-C2-C3-C4 -63°; C5-C6-C7-C8 -51° | 0.012 |
| 4 | H14-N1-C2-C3 177°; N1-C2-C3-C4 -178°; C5-C6-C7-C8 -146° | 0.031 |
| 5 | H14-N1-C2-C3 -178°; N1-C2-C3-C4 -65°; C5-C6-C7-C8 42° | 0.033 |

NC[C@@H]1CC[C@H](c2ccncc2)C1

| conformer | shape | ΔE (eV) |
| --- | --- | --- |
| 1 | H14-N1-C2-C3 -74°; N1-C2-C3-C4 57°; C5-C6-C7-C8 -60° | 0.000 |
| 2 | H14-N1-C2-C3 -174°; N1-C2-C3-C4 -65°; C5-C6-C7-C8 131° | 0.022 |
| 3 | H14-N1-C2-C3 -175°; N1-C2-C3-C4 -180°; C5-C6-C7-C8 128° | 0.034 |
| 4 | H14-N1-C2-C3 -58°; N1-C2-C3-C4 -64°; C5-C6-C7-C8 130° | 0.034 |
| 5 | H14-N1-C2-C3 176°; N1-C2-C3-C4 -62°; C5-C6-C7-C8 131° | 0.034 |

Nc1ccc([C@@H]2CC[C@@H](C(F)(F)F)C2)cc1

| conformer | shape | ΔE (eV) |
| --- | --- | --- |
| 1 | H17-N1-C2-C3 -27°; C4-C5-C6-C7 -124°; C8-C9-C10-F11 -57° | 0.000 |
| 2 | H17-N1-C2-C3 -156°; C4-C5-C6-C7 -8°; C8-C9-C10-F11 -57° | 0.030 |
| 3 | H17-N1-C2-C3 26°; C4-C5-C6-C7 -132°; C8-C9-C10-F11 179° | 0.071 |